Conformers, calculated (gas phase, atoms numbered as in the SMILES, hydrogens last, from a machine-learned potential, ±0.1 kcal/mol)

[SiH3][C@H]1CC[C@H](c2ccc(Cl)cc2)CC1:

conformer	shape	relative energy (kcal/mol)
1	C4-C5-C6-C7 118°; Si1 on C2 equatorial; C6 on C5 equatorial	0.00
2	C4-C5-C6-C7 -68°	6.99
3	C4-C5-C6-C7 -57°	7.41

[SiH3][C@H]1CC[C@@H](c2ccccc2)CC1:

conformer	shape	relative energy (kcal/mol)
1	C4-C5-C6-C7 -118°; Si1 on C2 axial; C6 on C5 equatorial	0.00
2	C4-C5-C6-C7 -118°	4.73
3	C4-C5-C6-C7 67°	5.63

[SiH3][C@H]1CC[C@H](c2ccccc2)CC1:

conformer	shape	relative energy (kcal/mol)
1	C4-C5-C6-C7 118°; Si1 on C2 equatorial; C6 on C5 equatorial	0.00
2	C4-C5-C6-C7 111°	6.99
3	C4-C5-C6-C7 123°	7.43

c1cc([C@H]2CC[C@@H]([C@@H]3CO3)CC2)ccn1:

conformer	shape	relative energy (kcal/mol)
1	C2-C3-C4-C5 -64°; C6-C7-C8-C9 -95°; C3 on C4 equatorial; C8 on C7 axial	0.00
2	C2-C3-C4-C5 115°; C6-C7-C8-C9 149°; C3 on C4 equatorial; C8 on C7 axial	0.30
3	C2-C3-C4-C5 -68°; C6-C7-C8-C9 5°; C3 on C4 equatorial; C8 on C7 axial	1.38
4	C2-C3-C4-C5 138°; C6-C7-C8-C9 150°	4.74
5	C2-C3-C4-C5 114°; C6-C7-C8-C9 -97°	4.79

c1cc(C2CCCCC2)ccn1:

conformer	shape	relative energy (kcal/mol)
1	C2-C3-C4-C5 118°; C3 on C4 equatorial	0.00
2	C2-C3-C4-C5 -54°	6.16

c1ccc(O[C@H]2CC[C@H](C3CCC3)CC2)cc1:

conformer	shape	relative energy (kcal/mol)
1	C3-C4-O5-C6 5°; C4-O5-C6-C7 77°; C8-C9-C10-C11 51°; O5 on C6 equatorial; C10 on C9 equatorial	0.00
2	C3-C4-O5-C6 2°; C4-O5-C6-C7 78°; C8-C9-C10-C11 -175°; O5 on C6 equatorial; C10 on C9 equatorial	0.02
3	C3-C4-O5-C6 92°; C4-O5-C6-C7 -65°; C8-C9-C10-C11 66°; O5 on C6 equatorial; C10 on C9 equatorial	1.91